# Bond dissociation enthalpies, computed (isolated molecules, 298.15 K, machine-learned potential, ±0.02 eV)

## COc1ccc(F)nn1

| bond | radicals formed | bond dissociation enthalpy (eV) |
| --- | --- | --- |
| C-O | [CH3] + [O]c1ccc(F)nn1 | 3.305 |
| C-H | [CH2]Oc1ccc(F)nn1 + [H] | 4.306 |
| C-O | C[O] + Fc1cc[c]nn1 | 4.587 |
| C-H | COc1c[c]c(F)nn1 + [H] | 4.916 |
| C-H | COc1[c]cc(F)nn1 + [H] | 4.922 |
| C-F | COc1cc[c]nn1 + [F] | 5.429 |

## O=Cc1cnc(-c2ccccc2)nc1

| bond | radicals formed | bond dissociation enthalpy (eV) |
| --- | --- | --- |
| C-H | O=[C]c1cnc(-c2ccccc2)nc1 + [H] | 3.939 |
| C-C | [CH]=O + [c]1cnc(-c2ccccc2)nc1 | 4.313 |
| C-H | O=Cc1[c]nc(-c2ccccc2)nc1 + [H] | 4.593 |
| C-H | O=Cc1cnc(-c2cc[c]cc2)nc1 + [H] | 4.891 |
| C-H | O=Cc1cnc(-c2c[c]ccc2)nc1 + [H] | 4.892 |
| C-H | O=Cc1cnc(-c2[c]cccc2)nc1 + [H] | 4.940 |
| C-C | O=Cc1cn[c]nc1 + [c]1ccccc1 | 5.152 |

## NCCC(N)CCN

| bond | radicals formed | bond dissociation enthalpy (eV) |
| --- | --- | --- |
| C-C | [CH2]N + [CH2]C(N)CCN | 3.559 |
| C-C | [CH2]CN + N[CH]CCN | 3.593 |
| C-N | [NH2] + [CH2]CC(N)CCN | 3.673 |
| C-N | NCC[CH]CCN + [NH2] | 3.734 |
| C-H | NCC[C](N)CCN + [H] | 3.903 |
| C-H | N[CH]CC(N)CCN + [H] | 3.946 |
| C-H | NC[CH]C(N)CCN + [H] | 4.306 |
| N-H | [NH]CCC(N)CCN + [H] | 4.331 |
| N-H | [NH]C(CCN)CCN + [H] | 4.355 |